Enthalpies of homolysis (calculated, isolated molecules, 298.15 K, some bonds left out, ±1.9 kJ/mol)

**ON=Cc1ncccn1**

bond	radicals formed	enthalpy of homolysis (kJ/mol)
N-O	[OH] + [N]=Cc1ncccn1	268
O-H	[O]N=Cc1ncccn1 + [H]	346
C-H	ON=Cc1n[c]ccn1 + [H]	447
C-C	[CH]=NO + [c]1ncccn1	451
C-H	ON=Cc1nc[c]cn1 + [H]	482

**ON=Cc1ncno1**

bond	radicals formed	enthalpy of homolysis (kJ/mol)
N-O	[OH] + [N]=Cc1ncno1	271
O-H	[O]N=Cc1ncno1 + [H]	352
C-C	[CH]=NO + [c]1ncno1	490
C-H	ON=Cc1n[c]no1 + [H]	499

**ON=Cc1ncns1**

bond	radicals formed	enthalpy of homolysis (kJ/mol)
N-O	[OH] + [N]=Cc1ncns1	276
O-H	[O]N=Cc1ncns1 + [H]	352
C-C	[CH]=NO + [c]1ncns1	476
C-H	ON=Cc1n[c]ns1 + [H]	477

**ON=Cc1ncon1**

bond	radicals formed	enthalpy of homolysis (kJ/mol)
N-O	[OH] + [N]=Cc1ncon1	268
O-H	[O]N=Cc1ncon1 + [H]	351
C-H	ON=[C]c1ncon1 + [H]	451
C-C	[CH]=NO + [c]1ncon1	488
C-H	ON=Cc1n[c]on1 + [H]	500

**ON=Cc1nnc[nH]1**

bond	radicals formed	enthalpy of homolysis (kJ/mol)
N-O	[OH] + [N]=Cc1nnc[nH]1	272
O-H	[O]N=Cc1nnc[nH]1 + [H]	356
N-H	ON=CC1=NN=C[N]1 + [H]	424
C-H	ON=[C]c1nnc[nH]1 + [H]	460
C-H	ON=Cc1nn[c][nH]1 + [H]	499
C-C	[CH]=NO + [c]1nnc[nH]1	507

**ON=Cc1nnco1**

bond	radicals formed	enthalpy of homolysis (kJ/mol)
N-O	[OH] + [N]=Cc1nnco1	270
O-H	[O]N=Cc1nnco1 + [H]	354
C-H	ON=[C]c1nnco1 + [H]	451
C-C	[CH]=NO + [c]1nnco1	501
C-H	ON=Cc1nn[c]o1 + [H]	508